# Conformers (computed, isolated molecules, atoms numbered as in the SMILES, hydrogens last, ±0.4 kJ/mol)

## CP(C)[C@@H]1CCNO1

conformer: shape; relative energy (kJ/mol)
1: C1-P2-C4-C5 -72°; 0.00
2: C1-P2-C4-C5 170°; 0.12
3: C1-P2-C4-C5 75°; 1.57
4: C1-P2-C4-C5 68°; 7.67
5: C1-P2-C4-C5 47°; 9.61

## CCC=C=CCC(C)=O

conformer: shape | relative energy (kJ/mol)
1: C1-C2-C3-C4 3°; C4-C5-C6-C7 132°; C5-C6-C7-C8 -166° | 0.00
2: C1-C2-C3-C4 116°; C4-C5-C6-C7 109°; C5-C6-C7-C8 -83° | 0.93
3: C1-C2-C3-C4 118°; C4-C5-C6-C7 -110°; C5-C6-C7-C8 83° | 1.31
4: C1-C2-C3-C4 117°; C4-C5-C6-C7 112°; C5-C6-C7-C8 -83° | 1.35
5: C1-C2-C3-C4 117°; C4-C5-C6-C7 -132°; C5-C6-C7-C8 165° | 1.88

## CS(=O)(=O)C/C=C\c1cccc(N)c1

1: C1-S2-C5-C6 176°; S2-C5-C6-C7 113°; C6-C7-C8-C9 135°; C11-C12-N13-H25 28° | 0.00
2: C1-S2-C5-C6 56°; S2-C5-C6-C7 110°; C6-C7-C8-C9 133°; C11-C12-N13-H25 -160° | 0.86
3: C1-S2-C5-C6 -66°; S2-C5-C6-C7 108°; C6-C7-C8-C9 52°; C11-C12-N13-H25 25° | 1.79
4: C1-S2-C5-C6 -66°; S2-C5-C6-C7 111°; C6-C7-C8-C9 -129°; C11-C12-N13-H25 -156° | 1.81
5: C1-S2-C5-C6 68°; S2-C5-C6-C7 -115°; C6-C7-C8-C9 -47°; C11-C12-N13-H25 26° | 2.45

## C=Cc1ccncc1CO

1: C1-C2-C3-C4 29°; C7-C8-C9-O10 112°; C8-C9-O10-H19 -56° | 0.00
2: C1-C2-C3-C4 32°; C7-C8-C9-O10 -108°; C8-C9-O10-H19 -53° | 4.66
3: C1-C2-C3-C4 29°; C7-C8-C9-O10 110°; C8-C9-O10-H19 -178° | 4.91
4: C1-C2-C3-C4 -146°; C7-C8-C9-O10 94°; C8-C9-O10-H19 -173° | 8.15

19
C=Cc1ccncc1CO conformer 1, 0.00 kJ/mol
C 0.7326 -1.8850 1.9833
C 0.4884 -1.4376 0.7485
C 0.2751 -0.0200 0.4167
C 0.8601 1.0051 1.1577
C 0.6190 2.3279 0.8123
N -0.1541 2.6984 -0.2103
C -0.7077 1.7122 -0.9194
C -0.5334 0.3549 -0.6671
C -1.2045 -0.6583 -1.5501
O -0.2795 -1.4005 -2.3382
H 0.8835 -2.9378 2.1698
H 0.7725 -1.2190 2.8345
H 0.4258 -2.1381 -0.0737
H 1.5161 0.7779 1.9859
H 1.0741 3.1295 1.3795
H -1.3388 2.0200 -1.7461
H -1.7343 -1.3993 -0.9544
H -1.9381 -0.1561 -2.1855
H 0.2430 -0.7742 -2.8434

19
C=Cc1ccncc1CO conformer 2, 4.66 kJ/mol
C 0.2074 1.4153 -2.3155
C 0.1014 1.2972 -0.9892
C 0.4303 0.0775 -0.2340
C 1.4323 -0.7942 -0.6580
C 1.6917 -1.9436 0.0737
N 1.0348 -2.2759 1.1878
C 0.0818 -1.4345 1.5904
C -0.2633 -0.2540 0.9378
C -1.3864 0.5978 1.4581
O -2.5487 0.5370 0.6430
H -0.0482 2.3398 -2.8114
H 0.5382 0.5919 -2.9334
H -0.2660 2.1421 -0.4176
H 2.0206 -0.5680 -1.5361
H 2.4670 -2.6282 -0.2444
H -0.4481 -1.7142 2.4935
H -1.0561 1.6340 1.5783
H -1.6940 0.2374 2.4370
H -2.2947 0.7425 -0.2599

19
C=Cc1ccncc1CO conformer 3, 4.91 kJ/mol
C -1.5441 -2.2702 0.5906
C -1.2299 -0.9728 0.5409
C -0.1482 -0.4171 -0.2869
C 0.2418 -1.0147 -1.4847
C 1.2785 -0.4617 -2.2224
N 1.9405 0.6399 -1.8610
C 1.5541 1.2142 -0.7209
C 0.5346 0.7436 0.1005
C 0.2123 1.4687 1.3710
O -1.0550 2.1055 1.2239
H -2.3526 -2.6188 1.2155
H -0.9985 -3.0127 0.0245
H -1.7835 -0.2636 1.1418
H -0.2711 -1.8921 -1.8523
H 1.5885 -0.9185 -3.1533
H 2.0919 2.1111 -0.4351
H 0.9932 2.2064 1.5691
H 0.1890 0.7646 2.2075
H -1.2415 2.5884 2.0313

19
C=Cc1ccncc1CO conformer 4, 8.15 kJ/mol
C -2.3425 -0.8559 -0.1241
C -1.6379 0.0329 -0.8309
C -0.3100 0.5647 -0.4861
C -0.0277 1.8904 -0.8266
C 1.2007 2.4451 -0.5082
N 2.1773 1.7692 0.1039
C 1.9148 0.4983 0.4014
C 0.7129 -0.1607 0.1420
C 0.6099 -1.6079 0.5142
O 0.0295 -1.7141 1.8152
H -1.9698 -1.2704 0.8014
H -3.3263 -1.1536 -0.4567
H -2.0817 0.4639 -1.7215
H -0.7752 2.4894 -1.3289
H 1.4166 3.4760 -0.7571
H 2.7181 -0.0511 0.8797
H 1.6126 -2.0411 0.5177
H 0.0029 -2.1414 -0.2209
H 0.0759 -2.6336 2.0855